## Heats of reaction (computed, gas phase, 298.15 K, ±3 kJ/mol)

| reaction | type | heat of reaction (kJ/mol) |
| --- | --- | --- |
| O=C1CC(c2ccc(F)cc2)CO1 + chlorine (ClCl) ⇌ O=C1CC(Cl)(c2ccc(F)cc2)CO1 + hydrogen chloride (Cl) | chlorination of a saturated carbon | -120 |
| O=C1CC(c2cccs2)CO1 + chlorine (ClCl) ⇌ O=C1CC(c2ccc(Cl)s2)CO1 + hydrogen chloride (Cl) | chlorination of the aromatic ring | -105 |
| O=C1CC(c2ccncc2)CO1 + chlorine (ClCl) ⇌ O=C1CC(c2ccncc2Cl)CO1 + hydrogen chloride (Cl) | chlorination of the aromatic ring | -120 |
| O=C1CCCO1 + chlorine (ClCl) ⇌ O=C1CCC(Cl)O1 + hydrogen chloride (Cl) | chlorination of a saturated carbon | -132 |